Conformers, computed (gas phase, atoms numbered as in the SMILES, hydrogens last, machine-learned potential, ±0.1 kcal/mol)

**C=CO[C@@H](C)/C=C\CC(C)=O**

| conformer | shape | relative energy (kcal/mol) |
| --- | --- | --- |
| 1 | C1-C2-O3-C4 -3°; C2-O3-C4-C5 165°; O3-C4-C6-C7 155°; C6-C7-C8-C9 -93°; C7-C8-C9-C10 -75° | 0.00 |
| 2 | C1-C2-O3-C4 0°; C2-O3-C4-C5 81°; O3-C4-C6-C7 131°; C6-C7-C8-C9 78°; C7-C8-C9-C10 80° | 0.33 |
| 3 | C1-C2-O3-C4 0°; C2-O3-C4-C5 164°; O3-C4-C6-C7 149°; C6-C7-C8-C9 -134°; C7-C8-C9-C10 70° | 0.40 |
| 4 | C1-C2-O3-C4 0°; C2-O3-C4-C5 81°; O3-C4-C6-C7 131°; C6-C7-C8-C9 76°; C7-C8-C9-C10 72° | 0.41 |
| 5 | C1-C2-O3-C4 1°; C2-O3-C4-C5 81°; O3-C4-C6-C7 117°; C6-C7-C8-C9 -102°; C7-C8-C9-C10 79° | 0.52 |

**C=CO[C@@H](C)/C=C\CN**

| conformer | shape | relative energy (kcal/mol) |
| --- | --- | --- |
| 1 | C1-C2-O3-C4 -4°; C2-O3-C4-C5 162°; O3-C4-C6-C7 131°; C6-C7-C8-N9 -121°; C7-C8-N9-H21 -65° | 0.00 |
| 2 | C1-C2-O3-C4 0°; C2-O3-C4-C5 164°; O3-C4-C6-C7 138°; C6-C7-C8-N9 123°; C7-C8-N9-H21 177° | 0.47 |
| 3 | C1-C2-O3-C4 1°; C2-O3-C4-C5 164°; O3-C4-C6-C7 143°; C6-C7-C8-N9 -102°; C7-C8-N9-H21 -52° | 0.69 |
| 4 | C1-C2-O3-C4 5°; C2-O3-C4-C5 165°; O3-C4-C6-C7 -34°; C6-C7-C8-N9 111°; C7-C8-N9-H21 -64° | 0.97 |
| 5 | C1-C2-O3-C4 1°; C2-O3-C4-C5 164°; O3-C4-C6-C7 138°; C6-C7-C8-N9 115°; C7-C8-N9-H21 173° | 1.32 |

**C=CO[C@@H](C)/C=C/COC**

| conformer | shape | relative energy (kcal/mol) |
| --- | --- | --- |
| 1 | C1-C2-O3-C4 5°; C2-O3-C4-C5 159°; O3-C4-C6-C7 -9°; C6-C7-C8-O9 -124°; C7-C8-O9-C10 68° | 0.00 |
| 2 | C1-C2-O3-C4 0°; C2-O3-C4-C5 163°; O3-C4-C6-C7 131°; C6-C7-C8-O9 -124°; C7-C8-O9-C10 -179° | 0.32 |
| 3 | C1-C2-O3-C4 -1°; C2-O3-C4-C5 164°; O3-C4-C6-C7 131°; C6-C7-C8-O9 10°; C7-C8-O9-C10 80° | 0.40 |
| 4 | C1-C2-O3-C4 7°; C2-O3-C4-C5 158°; O3-C4-C6-C7 -7°; C6-C7-C8-O9 10°; C7-C8-O9-C10 82° | 0.65 |
| 5 | C1-C2-O3-C4 6°; C2-O3-C4-C5 158°; O3-C4-C6-C7 -9°; C6-C7-C8-O9 122°; C7-C8-O9-C10 177° | 0.66 |

**C=CO[C@@H](C)/C=C/F**

| conformer | shape | relative energy (kcal/mol) |
| --- | --- | --- |
| 1 | C1-C2-O3-C4 -1°; C2-O3-C4-C5 161°; O3-C4-C6-C7 127° | 0.00 |
| 2 | C1-C2-O3-C4 0°; C2-O3-C4-C5 80°; O3-C4-C6-C7 0° | 0.45 |
| 3 | C1-C2-O3-C4 -172°; C2-O3-C4-C5 169°; O3-C4-C6-C7 119° | 0.62 |
| 4 | C1-C2-O3-C4 0°; C2-O3-C4-C5 158°; O3-C4-C6-C7 -124° | 0.82 |
| 5 | C1-C2-O3-C4 0°; C2-O3-C4-C5 80°; O3-C4-C6-C7 -126° | 1.10 |

**C=CO[C@@H](C)/C=C\F**

| conformer | shape | relative energy (kcal/mol) |
| --- | --- | --- |
| 1 | C1-C2-O3-C4 -1°; C2-O3-C4-C5 163°; O3-C4-C6-C7 128° | 0.00 |
| 2 | C1-C2-O3-C4 0°; C2-O3-C4-C5 81°; O3-C4-C6-C7 132° | 1.31 |
| 3 | C1-C2-O3-C4 170°; C2-O3-C4-C5 169°; O3-C4-C6-C7 117° | 1.32 |
| 4 | C1-C2-O3-C4 -162°; C2-O3-C4-C5 75°; O3-C4-C6-C7 131° | 2.35 |

**C=CO[C@@H](C)/C=C/[Si](C)(C)C**

| conformer | shape | relative energy (kcal/mol) |
| --- | --- | --- |
| 1 | C1-C2-O3-C4 0°; C2-O3-C4-C5 166°; O3-C4-C6-C7 140°; C6-C7-Si8-C9 121° | 0.00 |
| 2 | C1-C2-O3-C4 0°; C2-O3-C4-C5 81°; O3-C4-C6-C7 1°; C6-C7-Si8-C9 0° | 0.92 |
| 3 | C1-C2-O3-C4 175°; C2-O3-C4-C5 162°; O3-C4-C6-C7 -6°; C6-C7-Si8-C9 2° | 0.92 |
| 4 | C1-C2-O3-C4 170°; C2-O3-C4-C5 170°; O3-C4-C6-C7 124°; C6-C7-Si8-C9 118° | 0.97 |
| 5 | C1-C2-O3-C4 175°; C2-O3-C4-C5 161°; O3-C4-C6-C7 -5°; C6-C7-Si8-C9 53° | 2.12 |